Deprotonation enthalpies, calculated (isolated molecules, 298.15 K, machine-learned potential, ±0.02 eV)

NCCC=CCCO:

ion formed,atom,deprotonation enthalpy (eV)
NCCC=CCC[O-],O,15.929

CC(=O)OCNCO:

ion formed,atom,deprotonation enthalpy (eV)
[CH2-]C(=O)OCNCO,C,15.597
CC(=O)OCNC[O-],O,15.850

CC(S)N=O:

ion formed,atom,deprotonation enthalpy (eV)
CC([S-])N=O,S,14.692